Calculated positions (Å) and forces (kJ/mol/Å, ±0.9), a distorted molecule. Atoms in the order of the SMILES, hydrogens last

## CC(=O)O/C(C)=N\O

Energy above the relaxed shape: 18.5 kJ/mol

atom x y z Fx Fy Fz
C1 -1.867 -0.121 1.669 -34.5 -36.4 -67.2
C2 -0.529 0.138 1.098 74.3 -26.3 -111.9
O3 0.382 0.753 1.563 -6.2 19.5 42.3
O4 -0.416 -0.457 -0.147 78.3 54.0 -56.6
C5 0.724 -0.071 -0.916 -43.7 -151.0 96.0
C6 1.802 -1.108 -1.000 -174.1 -6.3 114.4
N7 0.816 0.995 -1.568 -129.4 163.7 7.9
O8 -0.352 1.832 -1.311 89.3 -71.2 -21.2
H9 -2.114 -1.185 1.642 7.0 19.6 -11.5
H10 -1.874 0.226 2.663 -9.4 37.0 110.6
H11 -2.603 0.430 1.081 3.9 -12.7 2.7
H12 1.332 -2.013 -1.367 10.8 -29.9 3.6
H13 2.177 -1.265 0.009 9.2 -15.3 -5.2
H14 2.562 -0.807 -1.644 116.8 52.6 -95.7
H15 -0.104 2.639 -1.764 7.5 2.9 -8.1